# Computed conformers (isolated molecules, atoms numbered as in the SMILES, hydrogens last, ±0.4 kJ/mol)

## NC(=O)c1c(C(F)F)cc2nccnc2c1Cl

conformer: shape, ΔE (kJ/mol)
- 1: H18-N1-C2-O3 -9°; N1-C2-C4-C5 122°; C4-C5-C6-F7 -60°, 0.0
- 2: H18-N1-C2-O3 -165°; N1-C2-C4-C5 121°; C4-C5-C6-F7 -132°, 7.7
- 3: H18-N1-C2-O3 165°; N1-C2-C4-C5 77°; C4-C5-C6-F7 -73°, 12.4
- 4: H18-N1-C2-O3 9°; N1-C2-C4-C5 -109°; C4-C5-C6-F7 -76°, 16.1

## O=CC[C@H](S)CCC(=O)O

- 1: O1-C2-C3-C4 -1°; C2-C3-C4-S5 67°; C3-C4-S5-H15 -66°; C3-C4-C6-C7 -165°; C4-C6-C7-C8 70°, 0.0
- 2: O1-C2-C3-C4 7°; C2-C3-C4-S5 -161°; C3-C4-S5-H15 -63°; C3-C4-C6-C7 -169°; C4-C6-C7-C8 -177°, 3.9
- 3: O1-C2-C3-C4 20°; C2-C3-C4-S5 -169°; C3-C4-S5-H15 177°; C3-C4-C6-C7 62°; C4-C6-C7-C8 -88°, 5.5
- 4: O1-C2-C3-C4 21°; C2-C3-C4-S5 -167°; C3-C4-S5-H15 -49°; C3-C4-C6-C7 65°; C4-C6-C7-C8 -83°, 6.8
- 5: O1-C2-C3-C4 -4°; C2-C3-C4-S5 -69°; C3-C4-S5-H15 67°; C3-C4-C6-C7 -174°; C4-C6-C7-C8 173°, 7.6

## N#C[C@H]1C=CCC[C@H]1C1CCC1

- 1: C7-C8-C9-C10 -175°, 0.0
- 2: C7-C8-C9-C10 -174°, 5.7
- 3: C7-C8-C9-C10 -161°, 6.2
- 4: C7-C8-C9-C10 -68°, 7.6
- 5: C7-C8-C9-C10 50°, 11.9

## N#C[C@H]1C=CCC[C@@H]1C1CCC1

- 1: C7-C8-C9-C10 63°, 0.0
- 2: C7-C8-C9-C10 168°, 1.1
- 3: C7-C8-C9-C10 -53°, 4.1
- 4: C7-C8-C9-C10 -50°, 7.3
- 5: C7-C8-C9-C10 -57°, 8.0

## N#C[C@H](S)CC=O

- 1: C2-C3-S4-H9 167°; C2-C3-C5-C6 -169°; C3-C5-C6-O7 5°, 0.0
- 2: C2-C3-S4-H9 -46°; C2-C3-C5-C6 -164°; C3-C5-C6-O7 12°, 2.2
- 3: C2-C3-S4-H9 -61°; C2-C3-C5-C6 62°; C3-C5-C6-O7 2°, 3.2
- 4: C2-C3-S4-H9 -59°; C2-C3-C5-C6 -70°; C3-C5-C6-O7 -9°, 4.0
- 5: C2-C3-S4-H9 169°; C2-C3-C5-C6 -70°; C3-C5-C6-O7 -8°, 8.9

## Cc1ccc(CC(=O)c2cccs2)cc1

- 1: C4-C5-C6-C7 -126°; C5-C6-C7-O8 -104°; C6-C7-C9-C10 1°, 0.0
- 2: C4-C5-C6-C7 -130°; C5-C6-C7-O8 -105°; C6-C7-C9-C10 0°, 0.0
- 3: C4-C5-C6-C7 -131°; C5-C6-C7-O8 -104°; C6-C7-C9-C10 -2°, 0.1
- 4: C4-C5-C6-C7 -124°; C5-C6-C7-O8 -97°; C6-C7-C9-C10 -178°, 2.9
- 5: C4-C5-C6-C7 -123°; C5-C6-C7-O8 -97°; C6-C7-C9-C10 -178°, 2.9